## Conformers of C[Si](C)(C)[C@@H](O)/C=C\CN, computed (gas phase, atoms numbered as in the SMILES, hydrogens last, machine-learned potential, ±0.4 kJ/mol)

{"conformer": "1", "shape": "C1-Si2-C5-O6 -62°; Si2-C5-O6-H21 158°; Si2-C5-C7-C8 -108°; C7-C8-C9-N10 -65°; C8-C9-N10-H26 -56°; hydrogen bond O6-H···N10 1.88 Å", "delta_e_kj_per_mol": 0.0}
{"conformer": "2", "shape": "C1-Si2-C5-O6 -61°; Si2-C5-O6-H21 -176°; Si2-C5-C7-C8 162°; C7-C8-C9-N10 67°; C8-C9-N10-H26 179°; hydrogen bond O6-H···N10 1.99 Å", "delta_e_kj_per_mol": 9.6}
{"conformer": "3", "shape": "C1-Si2-C5-O6 55°; Si2-C5-O6-H21 177°; Si2-C5-C7-C8 97°; C7-C8-C9-N10 137°; C8-C9-N10-H26 175°", "delta_e_kj_per_mol": 10.5}
{"conformer": "4", "shape": "C1-Si2-C5-O6 178°; Si2-C5-O6-H21 177°; Si2-C5-C7-C8 106°; C7-C8-C9-N10 -110°; C8-C9-N10-H26 -62°", "delta_e_kj_per_mol": 11.7}